# Isomers of C11H16O2SSi (calculated, isolated molecules, 298.15 K, ±0.2 kcal/mol)

isomer	relative enthalpy (kcal/mol)
C[Si](C)(C)COC(=O)/C=C/c1cccs1	0.0
C[Si](C)(C)COC(=O)/C=C\c1cccs1	4.2